**Reaction enthalpies from bond strengths, computed (isolated molecules, 298.15 K, bond dissociation enthalpies in kcal/mol, ±0.5 kcal/mol)**

CC(=O)OC=CC=N + N → CC(=O)ON + C=CC=N: ΔH 39.1 kcal/mol
  broken: O-C in CC(=O)OC=CC=N 100.6, N-H in N 107.2
  formed: O-N in CC(=O)ON 57.0, C-H in C=CC=N 111.7

CC(C)(C)C=CC=N + O → N=CO + C=CC(C)(C)C: ΔH 3.5 kcal/mol
  broken: C-C in CC(C)(C)C=CC=N 103.7, O-H in O 118.6
  formed: C-O in N=CO 108.2, C-H in C=CC(C)(C)C 110.6